## Conformers of CC(=O)CNS(=O)(=O)CBr (computed, gas phase, atoms numbered as in the SMILES, hydrogens last, from a machine-learned potential, ±0.1 kcal/mol)

| conformer | shape | energy above the lowest (kcal/mol) |
| --- | --- | --- |
| 1 | C1-C2-C4-N5 -178°; C2-C4-N5-S6 -139°; C4-N5-S6-O7 12°; N5-S6-C9-Br10 61° | 0.00 |
| 2 | C1-C2-C4-N5 -173°; C2-C4-N5-S6 102°; C4-N5-S6-O7 179°; N5-S6-C9-Br10 74° | 0.07 |
| 3 | C1-C2-C4-N5 -171°; C2-C4-N5-S6 -162°; C4-N5-S6-O7 -176°; N5-S6-C9-Br10 55° | 0.88 |
| 4 | C1-C2-C4-N5 -179°; C2-C4-N5-S6 -97°; C4-N5-S6-O7 -173°; N5-S6-C9-Br10 178° | 2.08 |